**Geometry (calculated, gas phase, Å, at the energy minimum)**

21
C8H12O
C -0.3301 -1.3291 0.9926
C 1.3321 -0.0506 2.3484
C -0.2937 -0.5112 -0.2052
H 1.9028 -0.6281 4.2985
H -0.6075 -0.5953 -3.3512
C 2.0216 0.0810 3.4898
H -1.1917 1.8207 -0.8008
H 1.4803 0.6806 1.5641
H 0.3885 0.3309 -0.2215
H 2.7146 0.8953 3.6374
H -1.0033 -2.1781 0.9634
H -0.3784 1.8180 -3.4810
H -1.7200 -1.6272 -1.2342
C 0.3892 -1.1284 2.1166
H 0.6727 1.2262 -2.2012
C -1.0543 -0.7707 -1.2809
C -1.0704 0.0077 -2.5637
H -2.1063 0.1669 -2.8712
C -0.3737 1.3533 -2.4975
O -1.0338 2.2664 -1.6365
H 0.2613 -1.8281 2.9343
SMILES: C=C/C=C\C=C\CCO